**Geometry of CP(C)C/C(=N/O)c1ccc([N+](=O)[O-])cc1, C10H13N2O3P, computed (gas phase, Å, at the energy minimum)**

Rotational constants (GHz): 0.930, 0.223, 0.192

29
C10H13N2O3P
C 2.12 3.21 1.21
P 0.61 2.17 1.26
C 0.44 1.95 3.07
C 1.42 0.55 0.84
C 0.45 -0.60 0.83
N 0.36 -1.24 1.94
O -0.59 -2.28 1.89
C -0.29 -0.93 -0.41
C -0.27 -2.24 -0.91
C -0.91 -2.54 -2.10
C -1.58 -1.53 -2.77
N -2.27 -1.85 -4.03
O -2.88 -0.95 -4.59
O -2.20 -3.00 -4.44
C -1.63 -0.23 -2.30
C -0.96 0.06 -1.11
H 2.46 3.32 0.19
H 1.89 4.20 1.60
H 2.93 2.78 1.82
H 0.08 2.88 3.51
H -0.29 1.17 3.27
H 1.39 1.68 3.53
H 2.20 0.35 1.56
H 1.87 0.65 -0.15
H -0.55 -2.62 2.79
H 0.25 -3.01 -0.37
H -0.90 -3.54 -2.52
H -2.16 0.52 -2.85
H -0.98 1.08 -0.73